# Computed proton affinities (gas phase, 298.15 K, ±0.5 kcal/mol)

## O=C1OCC1C(F)F

ion formed: atom, proton affinity (kcal/mol)
[OH+]=C1OCC1C(F)F: O, 183.8

## NCc1nc([N+](=O)[O-])c[nH]1

NCc1[nH]cc([N+](=O)[O-])[nH+]1: N, 217.8
[NH3+]Cc1nc([N+](=O)[O-])c[nH]1: N, 211.3

## OB(O)COCc1ccc(C(F)(F)F)cc1

OB(O)C[OH+]Cc1ccc(C(F)(F)F)cc1: O, 198.7
OB([OH2+])COCc1ccc(C(F)(F)F)cc1: O, 186.7

## C#CCCN=CC=C

C#CCC[NH+]=CC=C: N, 226.6

## C=C(C)C(O)COP(=O)(O)O

C=C(C)C(O)COP(O)(O)=[OH+]: O, 214.2
C=C(C)C(O)C[OH+]P(=O)(O)O: O, 184.7

## CNc1cccc(CO)c1

C[NH2+]c1cccc(CO)c1: N, 221.0
CNc1cccc(C[OH2+])c1: O, 196.1

## FC1OCCC2CCOCC21

FC1OCCC2CC[OH+]CC21: O, 195.0
FC1[OH+]CCC2CCOCC21: O, 186.7

## CS(=O)(=O)CC(=O)C=CCc1ccccc1

CS(=O)(=O)CC(=[OH+])C=CCc1ccccc1: O, 204.0